Bonds broken and formed, calculated (isolated molecules, 298.15 K, bond dissociation enthalpies in kJ/mol, ±1.9 kJ/mol):

CC(=O)CCCCl + C (methane) -> CC(=O)C(C)CCCl + [H][H] (hydrogen)
Broken: C-H in CC(=O)CCCCl 389.5, C-H in C (methane) 438.0
Formed: C-C in CC(=O)C(C)CCCl 342.1, H-H in [H][H] (hydrogen) 435.4
ΔH = 827.5 - 777.5 = 50.0 kJ/mol